## Vibrations, computed (isolated molecules, harmonic)

### BrC1C=CNC=C1, C5H6BrN

Frequencies (harmonic, cm-1): 85, 193, 219, 346, 451, 462, 568, 630, 683, 766, 780, 908, 947, 952, 1006, 1039, 1045, 1155, 1161, 1224, 1254, 1368, 1432, 1466, 1538, 1651, 1704, 3158, 3215, 3216, 3232, 3233, 3687
Zero-point energy: 2.776 eV
Entropy at 298.15 K (vibrations below 60 cm^-1 counted as 60): 347.5 J/(mol K)
Rotational constants (GHz): 4.036, 1.086, 0.980

### CS(=O)(=O)CC(=O)Cl, C3H5ClO3S

Frequencies (harmonic, cm-1): 37, 68, 143, 194, 235, 274, 346, 380, 448, 477, 492, 572, 693, 739, 795, 918, 981, 990, 1040, 1181, 1193, 1262, 1359, 1395, 1444, 1460, 1464, 1816, 3065, 3093, 3170, 3172, 3184
Zero-point energy: 2.361 eV
Entropy at 298.15 K (vibrations below 60 cm^-1 counted as 60): 392.4 J/(mol K)
Rotational constants (GHz): 2.790, 0.946, 0.844

### COC(=O)CN(C=O)COC(F)(F)F, C6H8F3NO4

Frequencies (harmonic, cm-1): 22, 25, 48, 57, 63, 112, 142, 160, 190, 216, 285, 300, 321, 376, 404, 442, 475, 527, 576, 607, 638, 671, 721, 729, 851, 914, 926, 1000, 1031, 1039, 1047, 1079, 1186, 1192, 1195, 1219, 1252, 1262, 1313, 1323, 1343, 1404, 1437, 1445, 1460, 1472, 1482, 1498, 1508, 1520, 1771, 1804, 3011, 3070, 3073, 3102, 3139, 3155, 3173, 3188
Zero-point energy: 4.277 eV
Entropy at 298.15 K (vibrations below 60 cm^-1 counted as 60): 506.4 J/(mol K)
Rotational constants (GHz): 1.262, 0.334, 0.298

### C/C(S)=C\N, C3H7NS

Frequencies (harmonic, cm-1): 90, 194, 254, 269, 303, 334, 456, 464, 622, 720, 891, 952, 983, 1062, 1097, 1158, 1262, 1380, 1424, 1481, 1500, 1658, 1719, 2659, 3028, 3092, 3110, 3197, 3576, 3680
Zero-point energy: 2.642 eV
Entropy at 298.15 K (vibrations below 60 cm^-1 counted as 60): 337.7 J/(mol K)
Rotational constants (GHz): 7.299, 2.488, 1.900

### Nc1ccc([C@H](O)/C=C/C(F)F)cc1, C10H11F2NO

Frequencies (harmonic, cm-1): 27, 29, 51, 109, 118, 150, 202, 232, 278, 284, 291, 327, 389, 408, 420, 448, 471, 547, 571, 605, 615, 644, 700, 746, 782, 832, 843, 848, 886, 954, 970, 979, 997, 1033, 1078, 1081, 1091, 1140, 1146, 1176, 1196, 1221, 1231, 1272, 1307, 1316, 1323, 1356, 1373, 1374, 1406, 1432, 1475, 1558, 1634, 1657, 1674, 1735, 2988, 3098, 3156, 3166, 3172, 3183, 3190, 3209, 3573, 3677, 3841
Zero-point energy: 5.349 eV
Entropy at 298.15 K (vibrations below 60 cm^-1 counted as 60): 484.4 J/(mol K)
Rotational constants (GHz): 1.508, 0.273, 0.250

### C[C@H](OC(F)(F)F)C(=O)O, C4H5F3O3

Frequencies (harmonic, cm-1): 38, 56, 81, 163, 224, 234, 272, 341, 393, 451, 514, 589, 616, 625, 665, 692, 768, 824, 872, 983, 1064, 1135, 1154, 1196, 1212, 1278, 1323, 1342, 1396, 1406, 1422, 1498, 1511, 1823, 3061, 3106, 3151, 3155, 3767
Zero-point energy: 2.752 eV
Entropy at 298.15 K (vibrations below 60 cm^-1 counted as 60): 410.1 J/(mol K)
Rotational constants (GHz): 2.166, 0.955, 0.853